## Conformers of C[C@@H]1N[C@@]2(Cl)CC[C@@H]2CCCN1CNc1cc[nH]c1, computed (isolated molecules, atoms numbered as in the SMILES, hydrogens last, ±0.004 eV)

conformer: shape, ΔE (eV)
1: C11-N12-C13-N14 -62°; N12-C13-N14-C15 -53°; C13-N14-C15-C16 -63°, 0.000
2: C11-N12-C13-N14 100°; N12-C13-N14-C15 173°; C13-N14-C15-C16 45°, 0.071
3: C11-N12-C13-N14 -94°; N12-C13-N14-C15 57°; C13-N14-C15-C16 -99°, 0.087
4: C11-N12-C13-N14 -64°; N12-C13-N14-C15 92°; C13-N14-C15-C16 -127°, 0.114
5: C11-N12-C13-N14 139°; N12-C13-N14-C15 -178°; C13-N14-C15-C16 171°, 0.116